Distorted molecules: calculated forces (eV/Å, ±0.009) and positions (Å); atoms in the order of the SMILES, hydrogens last

**O=C1N[C@H](Oc2ccccc2)[C@H]1[SiH3]**

Energy above the relaxed shape: 8.976 eV

Forces:
O1 4.345 3.203 -2.699
C2 -3.837 -1.889 2.723
N3 -2.023 -1.138 0.016
C4 8.687 -1.691 -2.922
O5 -1.216 -1.016 -2.106
C6 -7.589 -3.726 -8.430
C7 -8.859 5.037 7.841
C8 5.545 -1.873 -3.033
C9 5.823 0.529 -1.247
C10 -6.146 3.597 5.949
C11 9.925 6.963 12.037
C12 3.431 0.319 6.238
Si13 -5.483 -2.728 0.304
H14 -0.487 1.854 0.272
H15 -1.430 0.059 2.863
H16 2.266 -1.649 -2.098
H17 1.368 1.313 2.345
H18 -2.908 -0.981 -1.469
H19 3.885 -3.829 -4.356
H20 -5.696 -5.253 -8.026
H21 -2.157 -0.935 -1.455
H22 0.487 3.950 -0.169
H23 0.484 -0.648 -1.706
H24 1.583 0.532 -0.875

Positions:
O1 -3.109 -2.600 0.392
C2 -2.295 -1.705 -0.076
N3 -0.942 -1.489 -0.295
C4 -1.212 0.053 -0.374
O5 -0.216 0.696 0.834
C6 1.246 0.499 0.658
C7 1.929 0.954 1.629
C8 3.163 1.074 1.759
C9 3.759 0.395 0.708
C10 3.185 -0.108 -0.500
C11 1.677 -0.104 -0.600
C12 -2.649 -0.188 -0.249
Si13 -3.581 0.568 -1.483
H14 -0.257 -2.289 -0.366
H15 -0.690 0.359 -1.448
H16 1.130 1.526 2.449
H17 3.720 1.650 2.371
H18 4.976 0.502 0.909
H19 3.678 -0.719 -1.032
H20 1.258 -0.559 -1.249
H21 -2.518 0.287 0.844
H22 -3.567 1.887 -1.542
H23 -3.273 -0.081 -2.674
H24 -5.086 0.165 -1.022

**CC(=O)CC[C@H](N)C1CCC1**

Energy above the relaxed shape: 7.087 eV

Forces:
C1 2.270 -5.066 0.426
C2 -1.884 6.789 -0.783
O3 -1.367 -4.407 2.325
C4 2.092 6.649 4.526
C5 1.726 4.112 0.974
C6 5.761 -12.907 -0.923
N7 -1.729 10.636 -3.573
C8 -5.300 0.645 0.768
C9 -2.010 4.938 1.371
C10 2.656 -0.505 7.187
C11 2.562 -4.766 -0.599
H12 -0.108 0.156 0.350
H13 -0.408 1.196 -1.495
H14 0.465 1.820 -0.226
H15 -2.954 -6.484 -6.516
H16 -0.382 -0.257 0.207
H17 -1.075 -1.275 1.611
H18 1.195 -1.966 0.039
H19 0.348 1.432 -1.196
H20 0.240 0.439 1.101
H21 -1.965 -2.088 3.390
H22 1.359 2.015 -3.739
H23 -3.264 -4.840 -1.658
H24 4.549 -0.695 -2.652
H25 1.775 0.907 -1.988
H26 -2.906 0.961 -1.132
H27 0.101 0.699 0.514
H28 -1.744 1.862 1.689

Positions:
C1 -3.687 1.270 -1.029
C2 -2.236 0.679 -1.695
O3 -1.652 1.575 -2.419
C4 -1.774 -0.652 -1.217
C5 -0.303 -0.630 -1.157
C6 0.090 0.094 0.232
N7 -0.406 1.223 0.444
C8 1.828 -0.071 0.320
C9 2.445 -1.445 0.476
C10 2.561 -1.087 1.860
C11 2.309 0.531 1.605
H12 -3.973 2.183 -1.520
H13 -3.454 1.166 0.090
H14 -4.382 0.349 -1.146
H15 -1.992 -1.240 -1.887
H16 -2.205 -0.860 -0.255
H17 0.184 -0.016 -2.041
H18 0.037 -1.603 -1.149
H19 -0.246 -0.710 1.048
H20 -0.014 1.699 1.220
H21 0.041 1.922 -0.509
H22 2.019 0.536 -0.444
H23 1.813 -2.144 0.281
H24 3.318 -1.414 0.046
H25 1.731 -1.508 2.628
H26 3.659 -1.427 2.385
H27 3.261 1.011 1.484
H28 1.682 0.724 2.383